**Computed conformers (gas phase, atoms numbered as in the SMILES, hydrogens last, machine-learned potential, ±0.4 kJ/mol)**

C#CN1C[C@H]([C@](O)(CO)c2nnon2)C[C@@H]1Br:

conformer: shape | ΔE (kJ/mol)
1: C4-C5-C6-O7 -77°; C5-C6-O7-H22 45°; C5-C6-C8-O9 179°; C6-C8-O9-H25 -52°; C5-C6-C10-N11 60° | 0.0
2: C4-C5-C6-O7 179°; C5-C6-O7-H22 91°; C5-C6-C8-O9 -55°; C6-C8-O9-H25 -68°; C5-C6-C10-N11 84°; hydrogen bond O7-H···N14 2.26 Å; hydrogen bond O9-H···N11 2.26 Å | 2.9
3: C4-C5-C6-O7 -63°; C5-C6-O7-H22 -172°; C5-C6-C8-O9 178°; C6-C8-O9-H25 -172°; C5-C6-C10-N11 60° | 6.0
4: C4-C5-C6-O7 -62°; C5-C6-O7-H22 -174°; C5-C6-C8-O9 178°; C6-C8-O9-H25 -170°; C5-C6-C10-N11 -145° | 8.5
5: C4-C5-C6-O7 59°; C5-C6-O7-H22 -99°; C5-C6-C8-O9 75°; C6-C8-O9-H25 -84°; C5-C6-C10-N11 -54°; hydrogen bond O7-H···O9 2.10 Å; hydrogen bond O9-H···N3 2.09 Å | 10.8

C#CN1C[C@H]([C@@](O)(CO)c2nnon2)C[C@@H]1Br:

1: C4-C5-C6-O7 -51°; C5-C6-O7-H22 -50°; C5-C6-C8-O9 180°; C6-C8-O9-H25 53°; C5-C6-C10-N11 -60° | 0.0
2: C4-C5-C6-O7 53°; C5-C6-O7-H22 167°; C5-C6-C8-O9 -174°; C6-C8-O9-H25 -88°; C5-C6-C10-N11 -96° | 0.9
3: C4-C5-C6-O7 51°; C5-C6-O7-H22 170°; C5-C6-C8-O9 -173°; C6-C8-O9-H25 -175°; C5-C6-C10-N11 -85° | 4.6
4: C4-C5-C6-O7 -61°; C5-C6-O7-H22 162°; C5-C6-C8-O9 -170°; C6-C8-O9-H25 -75°; C5-C6-C10-N11 -37°; hydrogen bond O7-H···O9 2.20 Å | 9.7

C#CN1C[C@H](C=O)[C@H](SC)C[C@]2(Sc3cccc(F)c3)C[C@@H]12:

1: C4-C5-C6-O7 -148°; C5-C8-S9-C10 146°; C11-C12-S13-C14 -77°; C12-S13-C14-C15 -7° | 0.0
2: C4-C5-C6-O7 -148°; C5-C8-S9-C10 145°; C11-C12-S13-C14 -75°; C12-S13-C14-C15 -12° | 0.0
3: C4-C5-C6-O7 -134°; C5-C8-S9-C10 134°; C11-C12-S13-C14 -95°; C12-S13-C14-C15 11° | 0.5
4: C4-C5-C6-O7 -127°; C5-C8-S9-C10 -100°; C11-C12-S13-C14 -66°; C12-S13-C14-C15 -69° | 4.4
5: C4-C5-C6-O7 -131°; C5-C8-S9-C10 92°; C11-C12-S13-C14 -159°; C12-S13-C14-C15 -87° | 11.0

C#CN1C[C@H](C=O)[C@H](SC)C[C@@]2(Sc3cccc(F)c3)C[C@H]12:

1: C4-C5-C6-O7 34°; C5-C8-S9-C10 172°; C11-C12-S13-C14 67°; C12-S13-C14-C15 -160° | 0.0
2: C4-C5-C6-O7 169°; C5-C8-S9-C10 110°; C11-C12-S13-C14 77°; C12-S13-C14-C15 -100° | 3.9
3: C4-C5-C6-O7 18°; C5-C8-S9-C10 134°; C11-C12-S13-C14 71°; C12-S13-C14-C15 -160° | 4.7
4: C4-C5-C6-O7 17°; C5-C8-S9-C10 146°; C11-C12-S13-C14 62°; C12-S13-C14-C15 -148° | 5.1
5: C4-C5-C6-O7 29°; C5-C8-S9-C10 71°; C11-C12-S13-C14 -174°; C12-S13-C14-C15 99° | 6.7

C#CN1C[C@H](C=O)[C@@H](SC)C[C@]2(Sc3cccc(F)c3)C[C@H]12:

1: C4-C5-C6-O7 -143°; C5-C8-S9-C10 -166°; C11-C12-S13-C14 -85°; C12-S13-C14-C15 10° | 0.0
2: C4-C5-C6-O7 -142°; C5-C8-S9-C10 -74°; C11-C12-S13-C14 -59°; C12-S13-C14-C15 -67° | 6.6
3: C4-C5-C6-O7 58°; C5-C8-S9-C10 71°; C11-C12-S13-C14 68°; C12-S13-C14-C15 79° | 8.0
4: C4-C5-C6-O7 -68°; C5-C8-S9-C10 -113°; C11-C12-S13-C14 62°; C12-S13-C14-C15 -152° | 14.7
5: C4-C5-C6-O7 -54°; C5-C8-S9-C10 -156°; C11-C12-S13-C14 -68°; C12-S13-C14-C15 -79° | 17.5

C#CN1C[C@H](CCO)CC[C@H]1NC(=O)[C@H]1CCC[C@@H](C#N)C1:

1: C4-C5-C6-C7 59°; C5-C6-C7-O8 180°; C6-C7-O8-H31 -62°; C10-C11-N12-C13 -83°; C11-N12-C13-O14 8°; C13 on C15 equatorial; C20 on C19 equatorial | 0.0
2: C4-C5-C6-C7 162°; C5-C6-C7-O8 179°; C6-C7-O8-H31 -64°; C10-C11-N12-C13 -88°; C11-N12-C13-O14 10°; C13 on C15 equatorial; C20 on C19 equatorial | 0.5
3: C4-C5-C6-C7 66°; C5-C6-C7-O8 175°; C6-C7-O8-H31 178°; C10-C11-N12-C13 -134°; C11-N12-C13-O14 1° | 3.1
4: C4-C5-C6-C7 178°; C5-C6-C7-O8 -176°; C6-C7-O8-H31 -178°; C10-C11-N12-C13 67°; C11-N12-C13-O14 -12°; C13 on C15 equatorial; C20 on C19 equatorial | 4.5
5: C4-C5-C6-C7 71°; C5-C6-C7-O8 59°; C6-C7-O8-H31 66°; C10-C11-N12-C13 -77°; C11-N12-C13-O14 7°; C13 on C15 equatorial; C20 on C19 equatorial | 4.5